## Calculated heats of reaction (isolated molecules, 298.15 K, machine-learned potential, ±0.7 kcal/mol)

reaction: type, ΔH (kcal/mol), Gibbs energy of reaction (kcal/mol)
- CSCC(=O)OCN + C (methane) → CCSC + NCOC=O: exchange of groups with methane, 8.6, 6.3
- C=CCNC(=O)C(CC=O)Cc1ccccc1 + ClCl (chlorine) → C=CCNC(=O)C(Cc1ccccc1)C(Cl)C=O + Cl (hydrogen chloride): chlorination of a saturated carbon, -26.0, -25.0
- CN(C)c1cnc(O)cn1 + O[N+](=O)[O-] (nitric acid) → CN(C)c1ncc(O)nc1[N+](=O)[O-] + O (water): nitration of the aromatic ring with nitric acid, -23.6, -22.0
- C#CC=C[N+](=O)[O-] + O (water) → C#CCC(O)[N+](=O)[O-]: addition of water to the C=C bond, -13.8, -2.6